**Calculated isomers of C15H23NO3S2 (gas phase, 298.15 K, ±1.3 kJ/mol)**

{"isomer": "CS[C@](CCc1ccc(S(C)(=O)=O)cc1)([C@@H]1CO1)N(C)C", "delta_h_relative_to_the_lowest_isomer_listed_kj_per_mol": 4}
{"isomer": "CS[C@](CCc1ccc(S(C)(=O)=O)cc1)([C@H]1CO1)N(C)C", "delta_h_relative_to_the_lowest_isomer_listed_kj_per_mol": 0}